# Castle cut from zinc oxide, Zn11O11, computed

Root-mean-square spreads of the atoms along three axes (Å): as cut 5.7 × 2.5 × 0.8, relaxed 7.7 × 1.5 × 0.7

Energy released: 17.2 eV, ±2%

As cut (Å):
O (-5.69, -3.41, -1.14); O (-5.71, -3.40, 3.41); Zn (-4.54, -4.58, -0.01); Zn (-4.57, -4.53, 4.53); Zn (-4.58, -2.27, 2.29); Zn (-4.51, -2.30, 6.83); O (-3.40, -3.43, 1.19); O (-3.40, -3.40, 5.70); Zn (-2.25, -2.27, -0.01); O (-1.13, -1.16, 1.16); Zn (-0.03, -0.02, 0.03); O (1.13, 1.15, 1.12); Zn (2.32, 2.28, 0.03); O (3.41, 3.37, 1.16); O (3.41, 5.67, -1.10); O (3.42, 5.68, 3.44); Zn (4.54, 4.55, -0.03); Zn (4.60, 4.57, 4.55); Zn (4.57, 6.84, 2.29); Zn (4.52, 6.83, 6.82); O (5.67, 5.69, 1.13); O (5.65, 5.71, 5.69)

Relaxed (Å):
O (-4.63, -6.21, 1.88); O (-3.62, -5.91, 6.74); Zn (-3.34, -4.98, 2.18); Zn (-4.83, -6.95, 5.97); Zn (-2.85, -5.04, 5.41); Zn (-5.35, -7.05, 3.24); O (-2.37, -4.43, 3.81); O (-5.87, -7.75, 4.79); Zn (-1.51, -3.15, 2.77); O (-0.33, -1.86, 2.54); Zn (-0.17, -0.50, 1.45); O (0.01, 0.89, 0.41); Zn (1.39, 1.95, 0.26); O (2.81, 2.95, 0.05); O (2.20, 6.51, 0.07); O (3.58, 9.42, 1.61); Zn (2.97, 4.70, -0.04); Zn (5.05, 10.37, 1.61); Zn (3.23, 7.93, 0.76); Zn (6.76, 12.98, 2.27); O (3.80, 6.37, -0.31); O (6.52, 11.32, 1.64)

# Six-legged bug cut from silicon carbide, C9H24Si8, heated, 1.5 ps at each temperature

temperature (K),bonds left from before heating,pieces,outcome
300,100%,1,holds its shape
700,100%,1,holds its shape
1100,100%,1,holds its shape
1600,100%,1,holds its shape
2200,100%,1,holds its shape

# Snake cut from silver, Ag32

Root-mean-square spreads of the atoms along three axes (Å): as cut 7.3 × 2.4 × 1.1, relaxed 2.5 × 2.4 × 1.7

Energy released: 15.4 eV, error not measured

# Snowman cut from diamond, C30H36, heated, 1.5 ps at each temperature

| temperature (K) | bonds left from before heating | pieces | outcome |
| --- | --- | --- | --- |
| 300 | 100% | 1 | holds its shape |
| 700 | 100% | 1 | holds its shape |
| 1100 | 100% | 1 | holds its shape |
| 1600 | 100% | 1 | holds its shape |
| 2200 | 100% | 1 | holds its shape |